**Electron affinities of radicals, calculated (isolated molecules, 298.15 K, from a machine-learned potential, ±2 kJ/mol)**

radical                          anion                             electron affinity (kJ/mol)
[CH2]S(=O)(=O)c1cc(C(C)C)[nH]n1  [CH2-]S(=O)(=O)c1cc(C(C)C)[nH]n1  208.7
CC(C)c1cc([O])[nH]n1             CC(C)c1cc([O-])[nH]n1             209.4
CC(C)c1cc([S])[nH]n1             CC(C)c1cc([S-])[nH]n1             239.6
CC(C)C1=N[N]C(O)=C1              CC(C)c1cc(O)[n-]n1                245.0
[CH2]S(=O)(=O)c1cc(C(C)C)n[nH]1  [CH2-]S(=O)(=O)c1cc(C(C)C)n[nH]1  256.1
CC(C)C1=N[N]C(S)=C1              CC(C)c1cc(S)[n-]n1                266.3
CC(C)C1=CC(S(C)(=O)=O)=N[N]1     CC(C)c1cc(S(C)(=O)=O)n[n-]1       360.8
CC(C)C1=N[N]C(S(C)(=O)=O)=C1     CC(C)c1cc(S(C)(=O)=O)[n-]n1       362.2